## Calculated electron affinities of radicals (isolated molecules, 298.15 K, from a machine-learned potential, ±0.02 eV)

radical	anion	electron affinity (eV)
[CH2]S(=O)(=O)CNS(=O)(=O)c1ccccc1	[CH2-]S(=O)(=O)CNS(=O)(=O)c1ccccc1	2.805
CS(=O)(=O)[CH]NS(=O)(=O)c1ccccc1	CS(=O)(=O)[CH-]NS(=O)(=O)c1ccccc1	2.459
CS(=O)(=O)C[N]S(=O)(=O)c1ccccc1	CS(=O)(=O)C[N-]S(=O)(=O)c1ccccc1	3.932
[NH]c1ccnc(O)c1	[NH-]c1ccnc(O)c1	2.344
Nc1ccnc([O])c1	Nc1ccnc([O-])c1	2.631
C=CC1C[C](N(C)C)C(=O)O1	C=CC1C[C-](N(C)C)C(=O)O1	1.259
[O]C(=O)c1cscc1[N+](=O)[O-]	O=C([O-])c1cscc1[N+](=O)[O-]	4.037